Deprotonation enthalpies (computed, isolated molecules, 298.15 K, machine-learned potential, ±0.03 eV)

C#Cc1cccc(C(=O)OCNC(C)=O)c1:

| ion formed | atom | deprotonation enthalpy (eV) |
| --- | --- | --- |
| C#Cc1cccc(C(=O)OC[N-]C(C)=O)c1 | N | 15.231 |
| [C-]#Cc1cccc(C(=O)OCNC(C)=O)c1 | C | 15.860 |
| C#Cc1cccc(C(=O)OCNC([CH2-])=O)c1 | C | 15.910 |

C#Cc1cccc(C(=O)OCO)c1:

| ion formed | atom | deprotonation enthalpy (eV) |
| --- | --- | --- |
| [C-]#Cc1cccc(C(=O)OCO)c1 | C | 15.849 |

C#Cc1cccc(C(=O)OCOC(C)=O)c1:

| ion formed | atom | deprotonation enthalpy (eV) |
| --- | --- | --- |
| C#Cc1cccc(C(=O)OCOC([CH2-])=O)c1 | C | 15.641 |
| [C-]#Cc1cccc(C(=O)OCOC(C)=O)c1 | C | 15.873 |